**Geometry (computed, isolated molecules, Å, at the energy minimum)**

16
C6H7ClOS
H -0.99 1.45 0.65
H -1.65 -1.11 0.58
C -0.98 -0.95 -0.25
H 2.01 -0.25 1.17
H -2.26 -1.62 -1.93
Cl 1.71 2.45 0.41
C 0.94 -0.05 1.18
C 0.29 -0.47 -0.10
C -0.27 -0.97 -2.46
H 0.50 -0.63 2.00
O -0.61 1.78 1.48
C 0.71 1.42 1.52
C -1.31 -1.23 -1.61
S 1.09 -0.36 -1.62
H -0.24 -1.09 -3.52
H 1.08 1.65 2.51

Structure: O[C@H](Cl)Cc1cccs1

32
C8H15ClN4O2S2
H 1.13 -2.19 -2.51
H -3.07 -2.22 0.59
H -1.28 -0.66 2.02
H -1.38 -0.18 -0.63
N -2.83 -1.34 1.01
H 2.40 1.65 2.57
H -0.46 3.19 -0.75
C 1.76 -0.33 -1.59
H -0.03 -0.88 -2.66
C -0.69 -0.70 0.04
H 2.23 0.07 -2.48
H -1.86 3.44 0.31
C -1.22 2.69 -0.15
C 0.69 -1.34 -1.98
H 2.53 -0.81 -1.00
C -0.06 -1.84 -0.76
H 3.51 0.58 1.85
C 1.13 0.82 -0.81
N -3.95 0.66 -0.01
C 0.34 0.39 0.43
N -1.42 -1.23 1.19
H 0.41 1.32 -1.47
O 2.14 -1.37 1.29
H 0.58 -2.44 -0.11
H -1.85 2.04 -0.75
S -0.50 1.80 1.25
S 1.45 -0.20 1.74
O 0.68 -0.23 2.95
H 1.87 1.57 -0.52
N 2.58 0.98 1.83
Cl -1.36 -2.96 -1.31
C -3.45 -0.28 0.44

Structure: CS[C@]1(S(N)(=O)=O)CCC[C@H](Cl)[C@H]1NNC#N

32
C8H15ClN4O2S2
N 1.80 0.03 0.79
H -1.88 1.17 2.46
H -0.22 1.24 2.80
C -3.17 0.19 -1.18
H 0.11 -0.93 1.60
C 0.68 -1.88 -0.23
H -0.27 -2.41 -0.26
C -0.10 0.62 -1.51
C 0.50 -0.62 0.63
N 1.92 0.68 2.05
H -4.13 -0.29 -1.05
C 0.11 -0.66 -2.32
H 1.25 -2.50 -2.19
O -1.86 2.56 0.20
N -1.01 1.66 2.32
H 2.19 1.65 1.93
C 1.14 -1.57 -1.65
H -3.27 1.26 -1.03
N 3.10 -0.62 3.84
H -2.79 -0.04 -2.17
H 0.83 1.18 -1.46
H 2.11 -1.08 -1.62
H 0.46 -0.40 -3.32
O 0.56 2.63 0.70
S -0.69 1.95 0.75
Cl 1.83 -2.99 0.58
C -0.52 0.32 -0.07
H -0.83 -1.20 -2.43
C 2.58 0.00 3.01
H -0.84 1.26 -1.99
H 2.53 -0.68 0.74
S -2.13 -0.53 0.10

Structure: CS[C@]1(S(N)(=O)=O)CCC[C@@H](Cl)[C@H]1NNC#N

32
C8H15ClN4O2S2
H -2.49 -0.24 -2.07
O -2.10 -2.00 0.76
C -0.53 0.03 0.26
H -0.80 3.11 0.66
H 2.99 0.45 2.04
C 0.91 1.08 2.07
H 1.85 -0.81 2.51
C -0.46 0.52 1.72
O -3.12 0.25 0.44
H -1.25 1.25 1.89
H -0.69 -0.34 2.36
N 0.50 -1.73 -1.22
N -2.43 -1.08 -1.50
N -0.19 -0.89 -4.37
C 0.57 -1.05 0.07
H 0.34 -1.83 0.80
C -1.28 2.72 -0.23
H -1.74 -1.73 -1.86
N 1.14 -1.00 -2.25
C 2.00 0.04 1.84
H 1.12 1.96 1.47
S -2.17 -0.75 0.06
S -0.33 1.37 -0.96
C 0.45 -0.96 -3.40
H 2.19 0.34 -0.29
H 0.91 1.38 3.12
H 2.14 -1.16 -2.34
H 0.93 -2.64 -1.14
H -2.30 2.40 -0.02
Cl 3.19 -1.73 0.15
C 1.94 -0.46 0.41
H -1.29 3.49 -1.00

Structure: CS[C@]1(S(N)(=O)=O)CCC[C@@H](Cl)[C@@H]1NNC#N

25
C8H16O
H 2.09 -0.70 1.80
C 0.21 -0.63 0.77
H -2.08 -0.59 2.25
C 1.72 -0.45 0.81
H -2.19 0.69 1.01
H -1.84 1.11 2.70
H 0.18 -2.25 2.19
H 2.20 -1.10 0.08
H 0.09 -1.03 -1.34
C -1.66 0.37 1.92
H -1.22 -2.24 1.10
O -0.27 0.31 1.73
C -0.28 1.41 -2.55
C -0.35 -0.32 -0.63
H 0.35 -2.76 0.51
H 1.74 0.57 -2.20
H 1.98 0.58 0.58
H -1.43 -0.54 -0.63
H -0.55 0.60 -3.22
C 1.09 1.39 -1.94
H 1.59 2.34 -1.80
H -0.40 1.85 -0.40
C -0.15 -2.05 1.17
H -0.71 2.36 -2.82
C -0.11 1.08 -1.10

Structure: COC(C)(C)CC1CC1

39
C12H24N2O
H 0.68 -1.57 1.21
C -0.41 -1.68 1.26
H -0.83 -1.65 3.34
H -1.97 0.56 0.48
C -0.93 -0.95 2.51
H -0.36 0.43 4.02
C -0.13 -3.00 -1.58
H -1.98 -1.76 -0.19
H -0.66 2.93 0.59
H 0.86 0.24 2.79
C -1.02 -1.26 -0.09
H 0.50 2.50 -2.98
C 2.16 1.59 -1.13
H 1.64 -3.85 -2.39
C -0.06 2.13 1.02
H -1.79 1.63 2.22
C -0.22 0.35 2.94
H 0.93 2.56 1.24
H 2.38 2.50 -0.56
C 0.11 0.99 0.01
C 0.10 2.44 -1.97
H 2.64 0.74 -0.64
N 0.74 1.33 -1.27
H -0.97 2.27 -2.04
C -0.71 1.68 2.33
H -0.59 -2.75 1.36
C 0.78 -3.29 -2.75
H 0.33 -0.99 -1.69
O -0.76 -3.88 -1.03
H 0.25 -3.91 -3.46
H -0.53 2.47 3.07
H 0.27 3.40 -1.48
C -1.21 0.24 -0.22
H 0.81 0.29 0.47
H -1.59 0.46 -1.22
H 2.60 1.70 -2.12
H -2.01 -0.77 2.41
N -0.18 -1.70 -1.19
H 1.14 -2.39 -3.25

Structure: CC(=O)N[C@H]1CCCCC[C@H](N(C)C)C1